**Conformers, computed (gas phase, atoms numbered as in the SMILES, hydrogens last, ±0.4 kJ/mol)**

CC(C)(C)/C=C\C=N/c1ccc(Cl)cc1:

conformer	shape	energy above the lowest (kJ/mol)
1	C1-C2-C5-C6 67°; C5-C6-C7-N8 174°; C7-N8-C9-C10 120°	0.00
2	C1-C2-C5-C6 -61°; C5-C6-C7-N8 -180°; C7-N8-C9-C10 -92°	0.74
3	C1-C2-C5-C6 2°; C5-C6-C7-N8 171°; C7-N8-C9-C10 120°	0.99
4	C1-C2-C5-C6 126°; C5-C6-C7-N8 168°; C7-N8-C9-C10 125°	1.10

CC(C)(C)/C=C/C=N/c1cccs1:

conformer	shape	energy above the lowest (kJ/mol)
1	C1-C2-C5-C6 121°; C5-C6-C7-N8 179°; C7-N8-C9-C10 32°	0.00
2	C1-C2-C5-C6 122°; C5-C6-C7-N8 10°; C7-N8-C9-C10 36°	11.38

CC(C)(C)/C=C/C=N\c1cccs1:

conformer	shape	energy above the lowest (kJ/mol)
1	C1-C2-C5-C6 0°; C5-C6-C7-N8 175°; C7-N8-C9-C10 163°	0.00
2	C1-C2-C5-C6 -2°; C5-C6-C7-N8 -178°; C7-N8-C9-C10 51°	0.28
3	C1-C2-C5-C6 -120°; C5-C6-C7-N8 -179°; C7-N8-C9-C10 -86°	2.80
4	C1-C2-C5-C6 -1°; C5-C6-C7-N8 29°; C7-N8-C9-C10 -119°	17.61
5	C1-C2-C5-C6 119°; C5-C6-C7-N8 32°; C7-N8-C9-C10 68°	19.00

CC(C)(C)/C=C\C=N/c1cccs1:

conformer	shape	energy above the lowest (kJ/mol)
1	C1-C2-C5-C6 -171°; C5-C6-C7-N8 167°; C7-N8-C9-C10 -45°	0.00
2	C1-C2-C5-C6 118°; C5-C6-C7-N8 -165°; C7-N8-C9-C10 44°	0.98

CC(C)(C)/C=C\C=N/c1ccncc1:

conformer	shape	energy above the lowest (kJ/mol)
1	C1-C2-C5-C6 179°; C5-C6-C7-N8 -179°; C7-N8-C9-C10 90°	0.00
2	C1-C2-C5-C6 67°; C5-C6-C7-N8 173°; C7-N8-C9-C10 -72°	0.24
3	C1-C2-C5-C6 125°; C5-C6-C7-N8 173°; C7-N8-C9-C10 113°	1.00

CC(C)(C)/C=C\C=N\c1ccncc1:

conformer	shape	energy above the lowest (kJ/mol)
1	C1-C2-C5-C6 61°; C5-C6-C7-N8 -179°; C7-N8-C9-C10 135°	0.00
2	C1-C2-C5-C6 0°; C5-C6-C7-N8 -180°; C7-N8-C9-C10 -135°	0.53
3	C1-C2-C5-C6 73°; C5-C6-C7-N8 -23°; C7-N8-C9-C10 132°	11.68